Car of single atoms of C, H and S, C8H8S9, calculated:

Start (Å):
S (-5.21, 0.12, 0.00); C (-2.20, 0.06, 0.11); S (-0.58, 0.03, 0.07); H (0.91, -0.00, 0.14); C (2.47, 0.02, -0.00); S (4.03, 0.10, 0.03); H (5.23, 0.33, -0.09); C (5.28, 1.94, 0.05); S (4.02, 2.18, -0.03); H (2.42, 2.36, -0.03); C (2.04, 3.68, -0.05); S (0.64, 4.37, 0.01); H (-0.93, 4.35, -0.03); C (-2.40, 3.93, -0.01); S (-3.05, 2.66, 0.02); H (-4.35, 2.09, 0.02); C (-5.33, 1.56, -0.09); S (-1.65, -1.66, 0.02); H (-4.66, -1.56, -0.15); C (-3.92, -2.84, -0.03); S (-2.38, -2.79, -0.01); H (4.69, -1.64, 0.01); C (1.71, -1.59, 0.03); S (2.41, -2.85, 0.00); H (3.87, -2.80, -0.11)

Relaxed: C2H2S, 4 CHS, CS2, H2S (hydrogen sulfide) and CS
Energy released: 45.5 eV, ±2%

Relaxed positions (Å):
S (-6.06, 1.27, 0.31); C (-1.39, 0.55, -0.36); S (0.17, 1.02, -0.94); H (3.56, -2.09, 0.07); C (2.69, -2.71, 0.06); S (6.06, -0.93, 0.21); H (5.81, 0.38, 0.37); C (4.89, 2.65, 0.65); S (4.14, 3.94, 0.96); H (-0.36, 3.47, 1.04); C (0.58, 3.92, 0.67); S (0.80, 4.89, -0.53); H (-1.28, 5.25, -1.53); C (-2.21, 4.78, -1.16); S (-2.44, 3.83, 0.05); H (-3.64, 1.05, 0.53); C (-4.62, 1.39, 0.89); S (-0.58, -0.94, -0.56); H (-4.37, -0.98, -1.07); C (-4.32, -1.91, -0.52); S (-3.17, -2.65, 0.24); H (6.10, -1.15, 1.53); C (1.73, -3.44, 0.01); S (0.35, -4.42, 0.05); H (0.61, -5.10, -1.07)

* * *

Ladder of single atoms of S, S17:

Start (Å):
S 0.07 0.04 -0.04
S -0.07 1.82 -0.00
S 0.09 3.65 0.03
S -0.03 5.40 -0.05
S -0.05 7.17 0.02
S 0.03 9.10 -0.08
S 0.08 10.84 0.01
S 3.84 -0.05 0.03
S 3.92 1.76 0.00
S 3.81 3.57 0.07
S 3.88 5.48 -0.02
S 3.95 7.23 -0.09
S 3.81 9.07 -0.02
S 3.72 10.88 0.01
S 1.91 2.09 -0.02
S 1.90 5.79 -0.10
S 1.88 9.22 0.05

Relaxed: S5 and 4 S3
Energy released: 655 kcal/mol, ±2%

Heated to 2200 K, 1.5 ps at each temperature: S6, 3 S3 and S2

* * *

Pair of linked rings of single atoms of O, O24:

Start (Å):
O (2.58, 0.13, -0.08); O (2.07, 1.26, -0.13); O (1.07, 2.16, -0.06); O (-0.01, 2.35, -0.07); O (-1.33, 2.25, 0.04); O (-2.12, 1.21, 0.02); O (-2.40, -0.02, -0.06); O (-2.10, -1.11, -0.09); O (-1.19, -2.27, 0.16); O (-0.00, -2.51, -0.08); O (1.17, -2.06, -0.00); O (2.10, -1.32, 0.00); O (5.11, 0.00, -0.01); O (4.64, 0.03, 1.24); O (3.74, 0.05, 2.10); O (2.57, -0.02, 2.40); O (1.28, -0.02, 2.16); O (0.46, 0.02, 1.24); O (0.08, -0.08, -0.01); O (0.35, 0.05, -1.25); O (1.26, 0.04, -2.18); O (2.59, -0.03, -2.45); O (3.70, -0.12, -2.14); O (4.67, -0.06, -1.23)

Relaxed: 2 O3 and 9 O2
Energy released: 1523 kcal/mol, ±2%

Heated to 2200 K, 1.5 ps at each temperature: O3, 10 O2 and O

* * *

Tree of single atoms of Cl and Na, Na8Cl4:

Start (Å):
Na 0.05 0.00 -0.05
Na 0.05 2.79 0.03
Na -0.02 5.64 -0.03
Na 0.02 8.31 0.10
Na 0.02 11.25 0.06
Na -0.07 13.97 0.06
Cl -5.99 6.06 -0.07
Cl -3.00 4.96 -0.10
Cl 2.97 5.03 0.05
Cl 6.03 6.00 0.07
Na -4.05 11.00 -0.01
Na 3.98 10.90 0.02

Relaxed: Na7Cl4 and Na
Energy released: 1364 kJ/mol, ±2%

Relaxed positions (Å):
Na -0.88 -1.08 -0.62
Na 0.79 2.62 -0.37
Na 1.91 5.75 0.23
Na -1.35 7.23 0.31
Na -0.23 10.43 1.30
Na -0.17 13.12 -0.97
Cl -2.60 9.27 1.26
Cl -0.58 4.82 -0.12
Cl 3.11 3.54 -0.06
Cl 1.16 8.29 0.38
Na -3.13 11.54 0.00
Na 1.96 10.40 -1.20

Heated to 2200 K, 1.5 ps at each temperature: Na4Cl2, Na2Cl2 and Na2